Calculated bond lengths and angles (isolated molecules, atoms numbered as in the SMILES, hydrogens last)

Nc1cc2nc(S(N)(=O)=O)c(C(=O)O)nc2c(CCO)n1:

bond: length (Å)
N1-C2: 1.362
C2:C3: 1.384
C3:C4: 1.394
C4:N5: 1.366
N5:C6: 1.301
C6-S7: 1.805
S7-N8: 1.621
S7=O9: 1.421
S7=O10: 1.424
C6:C11: 1.436
C11-C12: 1.508
C12=O13: 1.201
C12-O14: 1.331
C11:N15: 1.314
N15:C16: 1.349
C16:C17: 1.425
C17-C18: 1.503
C18-C19: 1.519
C19-O20: 1.413
C17:N21: 1.314
N21:C2: 1.364
C16:C4: 1.411

angle: value (degrees)
N1-C2-C3: 122.3
N1-C2-N21: 114.4
C3-C2-N21: 123.2
C2-C3-C4: 117.6
C3-C4-N5: 120.2
C3-C4-C16: 119.5
N5-C4-C16: 120.3
C4-N5-C6: 117.8
N5-C6-S7: 113.6
N5-C6-C11: 122.2
S7-C6-C11: 123.8
C6-S7-N8: 102.9
C6-S7-O9: 107.7
C6-S7-O10: 104.1

C=C[SiH2]OCC(=O)OC:

bond: length (Å)
C1=C2: 1.339
C2-Si3: 1.845
Si3-O4: 1.652
O4-C5: 1.392
C5-C6: 1.512
C6=O7: 1.204
C6-O8: 1.335
O8-C9: 1.434

angle: value (degrees)
C1-C2-Si3: 120.8
C2-Si3-O4: 114.4
Si3-O4-C5: 125.2
O4-C5-C6: 112.2
C5-C6-O7: 124.2
C5-C6-O8: 111.2
O7-C6-O8: 124.6
C6-O8-C9: 114.6

CN(C)[C@@H](O)/C=C/Cc1ccccc1:

bond: length (Å)
C1-N2: 1.456
N2-C3: 1.451
N2-C4: 1.459
C4-O5: 1.410
C4-C6: 1.499
C6=C7: 1.332
C7-C8: 1.498
C8-C9: 1.512
C9:C10: 1.392
C10:C11: 1.392
C11:C12: 1.389
C12:C13: 1.392
C13:C14: 1.389
C14:C9: 1.396

angle: value (degrees)
C1-N2-C3: 110.7
C1-N2-C4: 113.4
C3-N2-C4: 112.0
N2-C4-O5: 109.0
N2-C4-C6: 115.0
O5-C4-C6: 107.2
C4-C6-C7: 123.1
C6-C7-C8: 124.5
C7-C8-C9: 112.1
C8-C9-C10: 121.1
C8-C9-C14: 120.2
C10-C9-C14: 118.6
C9-C10-C11: 120.8
C10-C11-C12: 120.1